Geometry, calculated (gas phase, Å, at the energy minimum)

15
C4H4N2O5
C -1.0714 0.8040 -0.7648
H 0.0282 -3.0291 -0.2801
O 0.6581 3.0641 1.5125
O 1.1589 2.1261 -0.3954
O -1.7484 1.8304 1.3240
H 1.3056 -2.6763 0.9086
N -0.5250 -0.4596 -0.7857
H 1.5402 -2.2867 -0.8073
N 0.4376 2.3459 0.5688
O 0.4328 -0.3148 1.2505
O -1.7075 1.2694 -1.6731
C -0.9118 1.6095 0.5265
H -0.6627 -0.9816 -1.6371
C 0.2497 -0.9680 0.2474
C 0.8157 -2.3332 0.0051
SMILES: CC(=O)NC(=O)C(=O)[N+](=O)[O-]

25
C10H10N2O3
C 0.9420 -0.2868 0.2640
N 2.3266 -2.4600 3.5649
C 0.4986 -1.5746 2.2606
H 3.2693 -2.2815 3.8619
C -0.9148 0.8789 -1.1780
C -3.5000 1.8943 -2.2887
H -3.7606 0.8910 -1.9599
O -2.1222 2.2782 -4.2036
O -1.7785 0.8148 -0.3302
N -1.0760 1.3590 -2.4487
H -4.2719 2.3036 -2.9306
H 3.0127 -0.0033 -0.2001
O 1.3628 0.7695 -1.8028
C 1.8697 -1.7169 2.4968
H -3.3856 2.4945 -1.3891
H 1.6836 -2.5922 4.3252
C 2.3166 -0.4440 0.4988
H -1.0211 -0.7575 1.0089
H -0.2086 -2.0250 2.9446
C 0.0391 -0.8656 1.1653
H 3.8395 -1.2498 1.7650
C 2.7765 -1.1397 1.5957
C -2.2219 1.8757 -3.0685
C 0.5562 0.4490 -0.9455
H -0.2319 1.3884 -3.0059
SMILES: CC(=O)NC(=O)C(=O)c1ccc(N)cc1

15
C5H4O6
H -2.6548 1.6979 0.8751
O -0.6720 -0.5400 -2.6823
C 1.1312 -0.4393 -1.1464
O -1.2151 0.2985 -0.6975
H -2.2500 0.2248 1.7475
C -0.3169 -0.2220 -1.5935
O 0.4389 -1.9313 0.5902
C -1.8543 1.1755 1.3929
H -1.4830 1.7606 2.2258
H 3.1474 -1.0533 -0.3197
O 0.4242 1.1341 0.6080
C 1.3517 -1.4005 0.0243
C -0.7396 0.8939 0.4485
O 2.6325 -1.5894 0.3045
O 2.0596 -0.0094 -1.7775
SMILES: CC(=O)OC(=O)C(=O)C(=O)O

19
C7H8O4
H -1.8886 3.0129 2.2983
H -0.5475 -2.2424 -1.0926
C 1.2746 -1.6387 -2.1695
C 1.0247 1.0045 0.6417
H 0.9153 -3.2891 -0.7373
O 2.1827 1.1386 0.8883
H 0.7037 -1.0456 -2.8672
O -1.1449 -0.0049 1.7758
O -0.4906 0.4054 -1.0790
H 2.1896 -2.0709 -2.5414
H -2.4722 2.5143 0.7143
C 0.5256 -2.3558 -1.1109
C 1.3155 -1.1080 -0.7512
H 2.2220 -1.2180 -0.1795
O 0.0721 1.8032 1.2213
H -3.0707 1.6788 2.1686
C -1.1026 1.1746 1.5808
C -2.2140 2.1585 1.7104
C 0.5052 0.0828 -0.4712
SMILES: CC(=O)OC(=O)C(=O)C1CC1

17
C6H6O5
C 0.7084 0.6904 -2.0154
C -0.2700 -0.7859 1.5834
H 0.0062 -0.5468 -3.6979
C -0.3168 0.0520 -2.8574
H -1.4532 0.2167 3.0019
O 0.8613 0.0027 1.6377
O -0.5555 -1.3976 0.5950
C -0.9978 -0.7654 2.8822
H 1.7568 0.5464 -2.2375
O -0.6466 1.4583 -0.2020
C 0.3494 0.9021 -0.5857
H -1.7635 -1.5319 2.8801
H -1.2660 -0.1960 -2.4004
C 1.3776 0.3856 0.4270
H -0.3010 -0.9145 3.7028
O 2.5530 0.4429 0.2387
O -0.0422 1.4409 -2.9524
SMILES: CC(=O)OC(=O)C(=O)[C@H]1CO1

22
C10H7FO4
H -0.6462 4.3336 -0.8830
C -0.4257 -0.9565 0.4059
O 0.8100 1.6989 -1.3369
C 0.8018 -1.5535 0.6974
C -0.0714 -3.6464 -0.0274
H 0.5602 4.1316 -2.1777
C 0.3838 4.0639 -1.1109
H -2.0933 -3.7026 -0.7213
C -1.4730 -1.7275 -0.1070
H 1.6140 -0.9660 1.0969
O 0.6046 2.5871 0.7203
C 0.4122 1.3406 1.2644
C -0.6597 0.4887 0.5710
F 0.1009 -4.9557 -0.2408
C -1.3028 -3.0830 -0.3262
H 1.9232 -3.4005 0.6947
H 1.0351 4.7428 -0.5662
C 0.6137 2.6637 -0.6563
O -1.6851 1.0527 0.2567
O 0.9252 1.0444 2.2986
C 0.9853 -2.9119 0.4794
H -2.4128 -1.2447 -0.3318
SMILES: CC(=O)OC(=O)C(=O)c1ccc(F)cc1